Electron affinities of radicals, computed (gas phase, 298.15 K, from a machine-learned potential, ±2 kJ/mol)

radical	anion	electron affinity (kJ/mol)
[O]CCC1C=COC=C1	[O-]CCC1C=COC=C1	200